Heats of reaction (calculated, gas phase, 298.15 K, ±0.6 to 1.3 kcal/mol):

reaction                                                                                                                                      type                                             heat of reaction (kcal/mol)  ΔG (kcal/mol)
CC(=O)Nc1ncc(S(C)(=O)=O)cc1CCCC1CCCCC1Br + O[N+](=O)[O-] (nitric acid) -> CC(=O)Nc1nc([N+](=O)[O-])c(S(C)(=O)=O)cc1CCCC1CCCCC1Br + O (water)  nitration of the aromatic ring with nitric acid  -19.4                        -18.2
CC(=O)Nc1ncc(S(C)(=O)=O)cc1CCCC1CCCCC1Br + Cl (hydrogen chloride) -> CC(=O)Nc1ncc(S(C)(=O)=O)cc1CCCC1CCCCC1Cl + Br (hydrogen bromide)         exchange of bromine for chlorine                 1.9                          1.6
COC(N)C(=O)OCCO -> C=COC(=O)C(N)OC + O (water)                                                                                                loss of water                                    9.9                          -2.2
COC(N)C(=O)OCCO + C (methane) -> COC(C)N + O=COCCO                                                                                            exchange of groups with methane                  5.7                          3.1
FCC(Br)CCc1cccs1 + C (methane) -> BrCCCc1cccs1 + CCF                                                                                          exchange of groups with methane                  3.2                          0.9
FCC(Br)CCc1cccs1 + ClCl (chlorine) -> FCC(Br)C(Cl)Cc1cccs1 + Cl (hydrogen chloride)                                                           chlorination of a saturated carbon               -29.7                        -28.9
C#Cc1cccc(S(=O)(=O)NCNC(C)=O)c1 + ClCl (chlorine) -> C#Cc1cccc(S(=O)(=O)NCNC(C)=O)c1Cl + Cl (hydrogen chloride)                               chlorination of the aromatic ring                -22.4                        -22.1
C#Cc1cccc(S(=O)(=O)NCNC(C)=O)c1 + C (methane) -> C#C (acetylene) + CC(=O)NCNS(=O)(=O)c1cccc(C)c1                                              exchange of groups with methane                  8.4                          7.2
O=C1C=C(c2ccco2)C(=O)O1 + Br (hydrogen bromide) -> O=C1CC(Br)(c2ccco2)C(=O)O1                                                                 addition of hydrogen bromide to the C=C bond     -4.6                         6.1
O=C1C=C(c2ccco2)C(=O)O1 + O[N+](=O)[O-] (nitric acid) -> O=C1C=C(c2occc2[N+](=O)[O-])C(=O)O1 + O (water)                                      nitration of the aromatic ring with nitric acid  -18.9                        -17.3
O=Cc1cccc(C(=O)OCC(=O)O)c1 + O[N+](=O)[O-] (nitric acid) -> O=Cc1cc(C(=O)OCC(=O)O)ccc1[N+](=O)[O-] + O (water)                                nitration of the aromatic ring with nitric acid  -23.2                        -21.6
O=Cc1cccc(C(=O)OCC(=O)O)c1 + O[N+](=O)[O-] (nitric acid) -> O=Cc1cc(C(=O)OCC(=O)O)cc([N+](=O)[O-])c1 + O (water)                              nitration of the aromatic ring with nitric acid  -27.7                        -26.2
CN(CCl)C(=O)CCN + O (water) -> CN(CO)C(=O)CCN + Cl (hydrogen chloride)                                                                        exchange of chlorine for hydroxyl                2.6                          3.3
CN(CCl)C(=O)CCN + C (methane) -> CCC(=O)N(C)CCl + CN (methylamine)                                                                            exchange of groups with methane                  6.1                          3.8